Conformers (computed, gas phase, atoms numbered as in the SMILES, hydrogens last, from a machine-learned potential, ±0.4 kJ/mol):

Cc1ccc(N2C[C@H]2c2cccs2)cc1

conformer: shape, relative energy (kJ/mol)
- 1: C4-C5-N6-C7 -54°; C7-C8-C9-C10 68°, 0.0
- 2: C4-C5-N6-C7 134°; C7-C8-C9-C10 69°, 0.1
- 3: C4-C5-N6-C7 46°; C7-C8-C9-C10 11°, 4.3
- 4: C4-C5-N6-C7 -137°; C7-C8-C9-C10 13°, 4.4
- 5: C4-C5-N6-C7 -54°; C7-C8-C9-C10 -55°, 4.4

C=C(C)[C@H]1C(=O)NC(=O)[C@@H]1CC(C)=O

- 1: C1-C2-C4-C5 132°; C8-C10-C11-C12 -56°; C10-C11-C12-C13 177°, 0.0
- 2: C1-C2-C4-C5 -113°; C8-C10-C11-C12 -55°; C10-C11-C12-C13 175°, 3.1
- 3: C1-C2-C4-C5 -5°; C8-C10-C11-C12 -57°; C10-C11-C12-C13 176°, 4.9
- 4: C1-C2-C4-C5 127°; C8-C10-C11-C12 74°; C10-C11-C12-C13 -136°, 6.2
- 5: C1-C2-C4-C5 -92°; C8-C10-C11-C12 174°; C10-C11-C12-C13 -178°, 8.2

C=C(C)C(=O)CCC(=O)C#N

- 1: C1-C2-C4-O5 -179°; C2-C4-C6-C7 -180°; C4-C6-C7-C8 -67°; C6-C7-C8-O9 -20°, 0.0
- 2: C1-C2-C4-O5 -177°; C2-C4-C6-C7 173°; C4-C6-C7-C8 57°; C6-C7-C8-O9 -153°, 3.4
- 3: C1-C2-C4-O5 180°; C2-C4-C6-C7 179°; C4-C6-C7-C8 180°; C6-C7-C8-O9 0°, 3.5
- 4: C1-C2-C4-O5 5°; C2-C4-C6-C7 -176°; C4-C6-C7-C8 69°; C6-C7-C8-O9 14°, 8.2

C[S@](=O)[C@H](O)/C=C/N

- 1: C1-S2-C4-O5 70°; S2-C4-O5-H13 36°; S2-C4-C6-C7 113°; C6-C7-N8-H16 -152°; hydrogen bond O5-H···O3 2.00 Å, 0.0
- 2: C1-S2-C4-O5 72°; S2-C4-O5-H13 35°; S2-C4-C6-C7 -102°; C6-C7-N8-H16 151°; hydrogen bond O5-H···O3 2.00 Å, 0.5
- 3: C1-S2-C4-O5 169°; S2-C4-O5-H13 -51°; S2-C4-C6-C7 -122°; C6-C7-N8-H16 150°; hydrogen bond O5-H···O3 2.28 Å, 13.4
- 4: C1-S2-C4-O5 172°; S2-C4-O5-H13 -54°; S2-C4-C6-C7 -126°; C6-C7-N8-H16 -18°, 15.5
- 5: C1-S2-C4-O5 -58°; S2-C4-O5-H13 -137°; S2-C4-C6-C7 -112°; C6-C7-N8-H16 -20°, 16.5

C[S@](=O)[C@H](O)/C=C\N

- 1: C1-S2-C4-O5 71°; S2-C4-O5-H13 35°; S2-C4-C6-C7 102°; C6-C7-N8-H16 156°; hydrogen bond O5-H···O3 1.97 Å; hydrogen bond N8-H···O5 2.07 Å, 0.0
- 2: C1-S2-C4-O5 72°; S2-C4-O5-H13 35°; S2-C4-C6-C7 115°; C6-C7-N8-H16 -159°; hydrogen bond O5-H···O3 1.95 Å; hydrogen bond N8-H···O5 2.07 Å, 4.9
- 3: C1-S2-C4-O5 179°; S2-C4-O5-H13 -89°; S2-C4-C6-C7 78°; C6-C7-N8-H16 -176°; hydrogen bond N8-H···O3 1.92 Å, 8.6
- 4: C1-S2-C4-O5 70°; S2-C4-O5-H13 37°; S2-C4-C6-C7 -87°; C6-C7-N8-H16 -17°; hydrogen bond O5-H···O3 2.02 Å, 10.3
- 5: C1-S2-C4-O5 -57°; S2-C4-O5-H13 -128°; S2-C4-C6-C7 -82°; C6-C7-N8-H16 37°; hydrogen bond N8-H···O3 2.01 Å, 11.7